Calculated enthalpies of isomers (gas phase, 298.15 K, ±0.015 eV)

**C11H13NO2S**

isomer,ΔH relative to the lowest isomer listed (eV)
C[S@@](=O)C[C@](O)(C#N)Cc1ccccc1,0.000
C[S@@](=O)C[C@@](O)(C#N)Cc1ccccc1,0.015

**C7H10FNO**

isomer,ΔH relative to the lowest isomer listed (eV)
CC#CC[C@@H](F)NC(C)=O,1.230
O=C1N[C@@H](C2CCC2)[C@H]1F,1.615
CC(C)(C)c1nc(F)co1,0.641
CC#CCC(=O)N(C)CF,1.769
NC(=O)[C@@H]1CCC=C[C@H]1F,0.000